# Computed electron affinities of radicals (isolated molecules, 298.15 K, ±0.6 kcal/mol)

{"radical": "C=Cc1nc2nc(C(C)NC)c(N[O])c(F)c2nc1C(F)(F)F", "anion": "C=Cc1nc2nc(C(C)NC)c(N[O-])c(F)c2nc1C(F)(F)F", "electron_affinity_kcal_per_mol": 49.7}
{"radical": "C=Cc1nc(C[S])ns1", "anion": "C=Cc1nc(C[S-])ns1", "electron_affinity_kcal_per_mol": 53.4}
{"radical": "C=Cc1ncc([O])s1", "anion": "C=Cc1ncc([O-])s1", "electron_affinity_kcal_per_mol": 55.5}
{"radical": "C=Cc1nc(OC(F)(F)F)nc(C(N)=O)c1[NH]", "anion": "C=Cc1nc(OC(F)(F)F)nc(C(N)=O)c1[NH-]", "electron_affinity_kcal_per_mol": 64.1}
{"radical": "C=Cc1ncn(CCc2nc(Cl)[nH]c2[S])n1", "anion": "C=Cc1ncn(CCc2nc(Cl)[nH]c2[S-])n1", "electron_affinity_kcal_per_mol": 65.3}
{"radical": "C=Cc1nc2nc(C(C)NC)c([N]O)c(F)c2nc1C(F)(F)F", "anion": "C=Cc1nc2nc(C(C)NC)c([N-]O)c(F)c2nc1C(F)(F)F", "electron_affinity_kcal_per_mol": 67.2}
{"radical": "C=Cc1ncnc(N(C[O])CF)n1", "anion": "C=Cc1ncnc(N(C[O-])CF)n1", "electron_affinity_kcal_per_mol": 67.4}
{"radical": "C=Cc1ncn(CCC2=C(S)[N]C(Cl)=N2)n1", "anion": "C=Cc1ncn(CCc2nc(Cl)[n-]c2S)n1", "electron_affinity_kcal_per_mol": 73.3}
{"radical": "C=Cc1nc(OC(F)(F)F)nc(C([NH])=O)c1N", "anion": "C=Cc1nc(OC(F)(F)F)nc(C([NH-])=O)c1N", "electron_affinity_kcal_per_mol": 83.4}